Deprotonation enthalpies (calculated, gas phase, 298.15 K, ±2 kJ/mol):

**O=C1CC(C(F)(F)F)CCN1S**

ion formed: atom | deprotonation enthalpy (kJ/mol)
O=C1CC(C(F)(F)F)CCN1[S-]: S | 1409.4

**O=C1CC(C(F)(F)F)CCN1[N+](=O)[O-]**

O=C1[CH-]C(C(F)(F)F)CCN1[N+](=O)[O-]: C | 1444.8

**O=C1CC(C2CC2)CCN1Br**

O=C1[CH-]C(C2CC2)CCN1Br: C | 1524.0

**O=C1CC(C2CC2)CCN1C1CC1**

O=C1[CH-]C(C2CC2)CCN1C1CC1: C | 1560.1

**O=C1CC(C2CC2)CCN1CO**

O=C1CC(C2CC2)CCN1C[O-]: O | 1530.4
O=C1[CH-]C(C2CC2)CCN1CO: C | 1534.3

**O=C1CC(C2CC2)CCN1Cl**

O=C1[CH-]C(C2CC2)CCN1Cl: C | 1525.4